## Geometry, calculated (gas phase, Å, at the energy minimum)

33
C15H12N4O2
C 0.6082 -0.5019 3.4168
C 1.7467 0.2441 3.7386
C 0.2549 0.4025 -0.2394
H 3.0851 1.7856 3.0471
N 2.2100 2.1984 0.7185
H -1.0650 -2.7513 3.2834
C 1.6998 1.2057 1.5339
C -1.2200 -2.7916 -1.2626
C 0.0298 -0.4655 2.1560
H 0.3140 2.7857 -3.6596
C -1.0232 0.9991 -4.1679
H 2.1668 0.1809 4.7317
H -1.2602 -3.6663 -0.6239
C -1.2832 -1.1070 1.9683
H 2.0495 3.1742 -1.0742
N -0.8355 1.9943 -4.9663
H -2.2193 -2.4611 -1.5331
C -1.7079 -2.1957 2.6145
H -0.6524 -2.9940 -2.1667
O -0.5611 -1.7942 -0.4742
C -0.4191 -0.5952 -1.0150
H -2.7134 -2.5632 2.4732
H 0.1205 -1.0780 4.1904
H -1.6752 0.2286 -4.5523
O -0.0207 3.0050 -4.5580
C 1.6904 2.3604 -0.4549
C -0.4798 0.7826 -2.8270
N -0.8221 -0.3905 -2.2449
C 2.2656 1.1211 2.8164
H -1.9621 -0.6100 1.2860
N 0.3258 1.6841 -2.2948
C 0.6421 0.3396 1.1509
C 0.7110 1.4735 -1.0112
SMILES: C=Cc1cccc2ncc3nc(/C=N\O)nc(OC)c3c12